Computed conformers (gas phase, atoms numbered as in the SMILES, hydrogens last, machine-learned potential, ±0.4 kJ/mol)

CS/C=C\C1CCCCC1

| conformer | shape | ΔE (kJ/mol) |
| --- | --- | --- |
| 1 | C1-S2-C3-C4 167°; C3-C4-C5-C6 115°; C4 on C5 equatorial | 0.0 |
| 2 | C1-S2-C3-C4 175°; C3-C4-C5-C6 -121°; C4 on C5 equatorial | 0.1 |
| 3 | C1-S2-C3-C4 -180°; C3-C4-C5-C6 63°; C4 on C5 equatorial | 10.2 |

CNc1nc(CO)cc(CNN)n1

| conformer | shape | ΔE (kJ/mol) |
| --- | --- | --- |
| 1 | C1-N2-C3-N4 -178°; N4-C5-C6-O7 1°; C5-C6-O7-H20 -1°; C8-C9-C10-N11 -152°; C9-C10-N11-N12 60°; hydrogen bond O7-H···N4 1.99 Å | 0.0 |
| 2 | C1-N2-C3-N4 1°; N4-C5-C6-O7 -1°; C5-C6-O7-H20 1°; C8-C9-C10-N11 154°; C9-C10-N11-N12 -61°; hydrogen bond O7-H···N4 1.97 Å | 0.1 |
| 3 | C1-N2-C3-N4 -174°; N4-C5-C6-O7 0°; C5-C6-O7-H20 -1°; C8-C9-C10-N11 23°; C9-C10-N11-N12 76°; hydrogen bond O7-H···N4 1.98 Å | 2.7 |
| 4 | C1-N2-C3-N4 3°; N4-C5-C6-O7 0°; C5-C6-O7-H20 0°; C8-C9-C10-N11 -25°; C9-C10-N11-N12 -76°; hydrogen bond O7-H···N4 1.98 Å | 2.8 |
| 5 | C1-N2-C3-N4 -174°; N4-C5-C6-O7 -1°; C5-C6-O7-H20 1°; C8-C9-C10-N11 103°; C9-C10-N11-N12 66°; hydrogen bond O7-H···N4 1.99 Å; hydrogen bond N12-H···N13 2.20 Å | 4.9 |

CS(=O)(=O)[C@@H](O)CC=O

| conformer | shape | ΔE (kJ/mol) |
| --- | --- | --- |
| 1 | C1-S2-C5-O6 45°; S2-C5-O6-H14 91°; S2-C5-C7-C8 -73°; C5-C7-C8-O9 -52°; hydrogen bond O6-H···O9 1.88 Å | 0.0 |
| 2 | C1-S2-C5-O6 50°; S2-C5-O6-H14 -178°; S2-C5-C7-C8 -179°; C5-C7-C8-O9 6°; hydrogen bond O6-H···O9 2.10 Å | 3.9 |
| 3 | C1-S2-C5-O6 137°; S2-C5-O6-H14 -27°; S2-C5-C7-C8 73°; C5-C7-C8-O9 5°; hydrogen bond O6-H···O4 2.00 Å | 5.4 |
| 4 | C1-S2-C5-O6 -62°; S2-C5-O6-H14 -62°; S2-C5-C7-C8 159°; C5-C7-C8-O9 -11° | 6.1 |
| 5 | C1-S2-C5-O6 62°; S2-C5-O6-H14 61°; S2-C5-C7-C8 178°; C5-C7-C8-O9 127° | 8.4 |